Deprotonation enthalpies, calculated (gas phase, 298.15 K, ±0.02 eV):

C#CCC(C)(C)OC(C)=O:

ion formed: atom; deprotonation enthalpy (eV)
- C#CCC(C)(C)OC([CH2-])=O: C; 15.952
- [C-]#CCC(C)(C)OC(C)=O: C; 16.238

Cc1ccc(C=CC=CCO)cc1:

- Cc1ccc(C=CC=CC[O-])cc1: O; 15.992